Electron affinities of radicals, computed (isolated molecules, 298.15 K, ±0.02 eV):

radical: anion | electron affinity (eV)
- CCc1ccc2c([O])c[nH]c2c1: CCc1ccc2c([O-])c[nH]c2c1 | 1.533
- CCc1ccc2c(c1)[N]C=C2O: CCc1ccc2c(O)c[n-]c2c1 | 2.056
- [CH2]C(=O)Oc1cscc1C(F)(F)F: [CH2-]C(=O)Oc1cscc1C(F)(F)F | 2.403
- [O]B(O)C1CCCCCC2NCNC21: [O-]B(O)C1CCCCCC2NCNC21 | 3.040
- [O]C(=O)C1CN(Br)CCO1: O=C([O-])C1CN(Br)CCO1 | 3.832